**Computed enthalpies of isomers of C15H21N3O4S (gas phase, 298.15 K, from a machine-learned potential, ±0.014 eV)**

isomer	ΔH relative to the lowest isomer listed (eV)
O=C(CN1CCCC1)c1oncc1O[C@]12CCOC[C@@H]1SCN2	0.059
O=C(CN1CCCC1)c1oncc1O[C@]12CCOC[C@H]1SCN2	0.000